## Calculated bonds broken and formed (gas phase, 298.15 K, bond dissociation enthalpies in kJ/mol, ±2 kJ/mol)

Cc1nc(C(C)(C)C)co1 + BrBr (bromine) -> CC(C)(C)Br + Cc1nc(Br)co1
Broken: C-C in Cc1nc(C(C)(C)C)co1 454, Br-Br in BrBr (bromine) 192
Formed: C-Br in CC(C)(C)Br 297, C-Br in Cc1nc(Br)co1 357
ΔH = 646 - 654 = -8 kJ/mol

C=CCC=CCl + [H][H] (hydrogen) -> CC=CCl + C=C (ethylene)
Broken: C-C in C=CCC=CCl 353, H-H in [H][H] (hydrogen) 435
Formed: C-H in CC=CCl 361, C-H in C=C (ethylene) 462
ΔH = 788 - 823 = -35 kJ/mol

N#CCC(=O)CC(=O)O + F (hydrogen fluoride) -> N#CCF + O=CCC(=O)O
Broken: C-C in N#CCC(=O)CC(=O)O 320, F-H in F (hydrogen fluoride) 570
Formed: C-F in N#CCF 413, C-H in O=CCC(=O)O 377
ΔH = 890 - 790 = 100 kJ/mol

CC#CCCCBr + CCl (chloromethane) -> C (methane) + ClCC#CCCCBr
Broken: H-C in CC#CCCCBr 380, C-Cl in CCl (chloromethane) 350
Formed: H-C in C (methane) 438, C-Cl in ClCC#CCCCBr 294
ΔH = 730 - 732 = -2 kJ/mol

CC(C)(C)c1nc([N+](=O)[O-])co1 + O (water) -> O=[N+]([O-])c1coc(O)n1 + CC(C)C (isobutane)
Broken: C-C in CC(C)(C)c1nc([N+](=O)[O-])co1 473, O-H in O (water) 496
Formed: C-O in O=[N+]([O-])c1coc(O)n1 517, C-H in CC(C)C (isobutane) 405
ΔH = 969 - 922 = 47 kJ/mol